## Heats of reaction (calculated, gas phase, 298.15 K, ±0.8 kcal/mol)

reaction: type | reaction enthalpy (kcal/mol) | ΔG (kcal/mol)
- CC(=O)Oc1ccc(N)s1 + O[N+](=O)[O-] → CC(=O)Oc1sc(N)cc1[N+](=O)[O-] + O: nitration of the aromatic ring with nitric acid | -29.3 | -27.4
- CC(=O)Oc1ccc(N)s1 + ClCl → CC(=O)Oc1cc(Cl)c(N)s1 + Cl: chlorination of the aromatic ring | -29.3 | -28.8
- CC(=O)Oc1ccc(N)s1 + O → CC(=O)O + Nc1ccc(O)s1: hydrolysis of the C(=O)-O bond | -1.1 | -2.6
- CC(=O)Oc1ccc(N)s1 + ClCl → CC(=O)Oc1sc(N)cc1Cl + Cl: chlorination of the aromatic ring | -28.0 | -27.6
- CN(C)c1cnc(C(=O)O)cn1 + O[N+](=O)[O-] → CN(C)c1ncc(C(=O)O)nc1[N+](=O)[O-] + O: nitration of the aromatic ring with nitric acid | -22.4 | -20.2
- CN(C)c1cnc(C(=O)O)cn1 + ClCl → CN(C)c1cnc(C(=O)O)c(Cl)n1 + Cl: chlorination of the aromatic ring | -25.9 | -25.4
- CN(C)c1cnc(C(=O)O)cn1 + ClCl → CN(C)c1ncc(C(=O)O)nc1Cl + Cl: chlorination of the aromatic ring | -25.4 | -24.3
- CN(C)c1cnc(C(=O)O)cn1 + CO → COC(=O)c1cnc(N(C)C)cn1 + O: esterification with methanol | -2.4 | -1.5
- C=Cc1coc(Cl)n1 + C=CC=C → Clc1nc(C2CC=CCC2)co1: Diels-Alder reaction with 1,3-butadiene | -37.8 | -23.4
- C=Cc1coc(Cl)n1 + Cl → ClCCc1coc(Cl)n1: addition of hydrogen chloride to the C=C bond | -12.7 | -2.3
- C=Cc1coc(Cl)n1 + O → CC(O)c1coc(Cl)n1: addition of water to the C=C bond | -9.5 | 1.6
- C=Cc1coc(Cl)n1 + BrBr → Clc1nc(C(Br)CBr)co1: addition of bromine to the C=C bond | -25.2 | -14.0
- C#CCC(C=Cc1ccco1)OC=C + ClCl → C#CCC(C=Cc1cc(Cl)co1)OC=C + Cl: chlorination of the aromatic ring | -26.9 | -25.4
- C#CCC(C=Cc1ccco1)OC=C + ClCl → C#CCC(C=Cc1occc1Cl)OC=C + Cl: chlorination of the aromatic ring | -27.1 | -25.5
- C#CCC(C=Cc1ccco1)OC=C + [H][H] → C=CCC(C=Cc1ccco1)OC=C: hydrogenation of the C#C bond to C=C | -41.0 | -31.6
- C#CCC(C=Cc1ccco1)OC=C + O → C#CCC(CC(O)c1ccco1)OC=C: addition of water to the C=C bond | -7.6 | 4.4